**Enthalpies of isomers (calculated, gas phase, 298.15 K)**

C8H10OS (±0.8 kJ/mol):

| isomer | relative enthalpy (kJ/mol) |
| --- | --- |
| C#CC[C@H](C=O)/C=C\SC | 0 |
| C#CC[C@H](C=O)/C=C/SC | 4 |

C8H13N5 (±1 kJ/mol):

| isomer | relative enthalpy (kJ/mol) |
| --- | --- |
| C(=C/[C@H]1CCNC1)/Nc1nnc[nH]1 | 0 |
| C(=C\[C@H]1CCNC1)/Nc1nnc[nH]1 | 22 |

C6H10O4 (±0.8 kJ/mol):

| isomer | relative enthalpy (kJ/mol) |
| --- | --- |
| CO[C@H]1C[C@H](CO)C(=O)O1 | 0 |
| CO[C@H]1C[C@@H](CO)C(=O)O1 | 5 |

C10H11N3 (±2 kJ/mol):

| isomer | relative enthalpy (kJ/mol) |
| --- | --- |
| Nc1nc(Cc2ccccc2)c[nH]1 | 0 |
| NCc1c[nH]c(-c2ccccc2)n1 | 11 |
| c1cc2[nH]nnc2c2c1CCCC2 | 67 |
| c1ccc(NCc2ccn[nH]2)cc1 | 88 |
| N#Cc1cc(CN)cc(C2CC2)n1 | 137 |
| C#Cc1cc(C=C)nc(N(C)C)n1 | 248 |

C7H13NO3 (±0.9 kJ/mol):

| isomer | relative enthalpy (kJ/mol) |
| --- | --- |
| O=[N+]([O-])[C@H]1CCCC[C@@H](O)C1 | 0 |
| O=[N+]([O-])[C@H]1CCCC[C@H](O)C1 | 5 |

C14H11ClN6O3 (±4 kJ/mol):

| isomer | relative enthalpy (kJ/mol) |
| --- | --- |
| O=C(Nc1cc(O)cc(Cl)c1)Nc1cc(CO)nc2cnnnc12 | 0 |
| Cc1ccc([C@](O)(Cl)c2nnon2)c(C(=O)Nc2cnccn2)c1 | 140 |

C14H15N3O (±1.2 kJ/mol):

| isomer | relative enthalpy (kJ/mol) |
| --- | --- |
| CC(=O)N[C@H]1C[C@H]1Nc1nccc2ccccc12 | 0 |
| CC(=O)N[C@H]1C[C@@H]1Nc1nccc2ccccc12 | 6 |

C13H13NO2 (±3 kJ/mol):

| isomer | relative enthalpy (kJ/mol) |
| --- | --- |
| CC(=O)Nc1ccc(-c2ccc(C)cc2)o1 | 0 |
| C=C(C)[C@H](Cc1ccc(C#N)cc1)C(=O)O | 14 |
| C#CCC(OC)(OC)c1ccc(C#N)cc1 | 270 |